## Vibrations, calculated (gas phase, harmonic)

### CO/N=C/C=C/[S@@](C)=O, C5H9NO2S

Frequencies (harmonic, cm-1): 51, 81, 95, 120, 182, 196, 200, 230, 279, 325, 358, 384, 454, 527, 594, 691, 764, 802, 948, 951, 954, 975, 1002, 1097, 1123, 1174, 1185, 1208, 1222, 1294, 1330, 1361, 1454, 1469, 1472, 1492, 1517, 1617, 1667, 3044, 3045, 3124, 3126, 3151, 3160, 3161, 3172, 3181
Zero-point energy: 3.782 eV
Entropy at 298.15 K (vibrations below 60 cm^-1 counted as 60): 431.7 J/(mol K)
Rotational constants (GHz): 5.005, 0.433, 0.417

### CO/N=C\C=C/[S@@](C)=O, C5H9NO2S

Frequencies (harmonic, cm-1): 34, 58, 86, 129, 183, 192, 212, 226, 292, 325, 383, 408, 541, 592, 682, 692, 747, 760, 885, 937, 953, 978, 996, 1080, 1110, 1130, 1186, 1217, 1255, 1320, 1332, 1388, 1455, 1470, 1473, 1491, 1517, 1604, 1660, 3044, 3047, 3124, 3152, 3155, 3159, 3162, 3202, 3236
Zero-point energy: 3.798 eV
Entropy at 298.15 K (vibrations below 60 cm^-1 counted as 60): 430.3 J/(mol K)
Rotational constants (GHz): 4.412, 0.540, 0.509

### CO/N=C\C=C\[S@@](C)=O, C5H9NO2S

Frequencies (harmonic, cm-1): 40, 80, 83, 117, 182, 192, 203, 234, 279, 334, 361, 396, 504, 546, 683, 695, 788, 809, 904, 906, 951, 976, 1004, 1105, 1124, 1148, 1185, 1202, 1240, 1297, 1330, 1344, 1454, 1470, 1473, 1492, 1516, 1617, 1664, 3044, 3045, 3124, 3152, 3160, 3162, 3165, 3180, 3206
Zero-point energy: 3.792 eV
Entropy at 298.15 K (vibrations below 60 cm^-1 counted as 60): 431.2 J/(mol K)
Rotational constants (GHz): 3.565, 0.532, 0.491